Conformers (calculated, gas phase, atoms numbered as in the SMILES, hydrogens last, from a machine-learned potential, ±0.4 kJ/mol)

O=C(/C=C/CCO)OC[SiH3]:

{"conformer": "1", "shape": "O1-C2-C3-C4 3°; C3-C4-C5-C6 109°; C4-C5-C6-O7 -65°; C5-C6-O7-H17 57°; O1-C2-O8-C9 0°", "delta_e_kj_per_mol": 0.0}
{"conformer": "2", "shape": "O1-C2-C3-C4 -176°; C3-C4-C5-C6 109°; C4-C5-C6-O7 -66°; C5-C6-O7-H17 55°; O1-C2-O8-C9 1°", "delta_e_kj_per_mol": 2.7}
{"conformer": "3", "shape": "O1-C2-C3-C4 0°; C3-C4-C5-C6 -12°; C4-C5-C6-O7 -68°; C5-C6-O7-H17 55°; O1-C2-O8-C9 1°", "delta_e_kj_per_mol": 4.4}
{"conformer": "4", "shape": "O1-C2-C3-C4 -2°; C3-C4-C5-C6 -116°; C4-C5-C6-O7 -64°; C5-C6-O7-H17 75°; O1-C2-O8-C9 0°", "delta_e_kj_per_mol": 4.5}
{"conformer": "5", "shape": "O1-C2-C3-C4 -2°; C3-C4-C5-C6 118°; C4-C5-C6-O7 -66°; C5-C6-O7-H17 176°; O1-C2-O8-C9 0°", "delta_e_kj_per_mol": 4.9}

O=C(/C=C\CCO)OCc1ccc(F)cc1:

{"conformer": "1", "shape": "O1-C2-C3-C4 -7°; C3-C4-C5-C6 84°; C4-C5-C6-O7 179°; C5-C6-O7-H23 68°; O1-C2-O8-C9 2°", "delta_e_kj_per_mol": 0.0}
{"conformer": "2", "shape": "O1-C2-C3-C4 134°; C3-C4-C5-C6 107°; C4-C5-C6-O7 -74°; C5-C6-O7-H23 21°; O1-C2-O8-C9 -9°", "delta_e_kj_per_mol": 1.4}
{"conformer": "3", "shape": "O1-C2-C3-C4 145°; C3-C4-C5-C6 105°; C4-C5-C6-O7 -62°; C5-C6-O7-H23 -16°; O1-C2-O8-C9 -6°", "delta_e_kj_per_mol": 1.8}
{"conformer": "4", "shape": "O1-C2-C3-C4 -10°; C3-C4-C5-C6 86°; C4-C5-C6-O7 -180°; C5-C6-O7-H23 68°; O1-C2-O8-C9 0°", "delta_e_kj_per_mol": 3.0}
{"conformer": "5", "shape": "O1-C2-C3-C4 10°; C3-C4-C5-C6 -94°; C4-C5-C6-O7 -61°; C5-C6-O7-H23 175°; O1-C2-O8-C9 -1°", "delta_e_kj_per_mol": 4.2}

O=C(/C=C/CCO)OCc1ccc([N+](=O)[O-])cc1:

{"conformer": "1", "shape": "O1-C2-C3-C4 1°; C3-C4-C5-C6 108°; C4-C5-C6-O7 -66°; C5-C6-O7-H25 60°; O1-C2-O8-C9 1°", "delta_e_kj_per_mol": 0.0}
{"conformer": "2", "shape": "O1-C2-C3-C4 176°; C3-C4-C5-C6 -109°; C4-C5-C6-O7 66°; C5-C6-O7-H25 -57°; O1-C2-O8-C9 -2°", "delta_e_kj_per_mol": 2.8}
{"conformer": "3", "shape": "O1-C2-C3-C4 -3°; C3-C4-C5-C6 121°; C4-C5-C6-O7 63°; C5-C6-O7-H25 -175°; O1-C2-O8-C9 1°", "delta_e_kj_per_mol": 3.0}
{"conformer": "4", "shape": "O1-C2-C3-C4 -175°; C3-C4-C5-C6 -119°; C4-C5-C6-O7 -62°; C5-C6-O7-H25 177°; O1-C2-O8-C9 3°", "delta_e_kj_per_mol": 4.0}

O=C(/C=C\CCO)OCc1ccc([N+](=O)[O-])cc1:

{"conformer": "1", "shape": "O1-C2-C3-C4 -10°; C3-C4-C5-C6 91°; C4-C5-C6-O7 62°; C5-C6-O7-H25 -175°; O1-C2-O8-C9 2°", "delta_e_kj_per_mol": 0.0}
{"conformer": "2", "shape": "O1-C2-C3-C4 -7°; C3-C4-C5-C6 84°; C4-C5-C6-O7 60°; C5-C6-O7-H25 -76°; O1-C2-O8-C9 2°", "delta_e_kj_per_mol": 1.9}
{"conformer": "3", "shape": "O1-C2-C3-C4 10°; C3-C4-C5-C6 -87°; C4-C5-C6-O7 -60°; C5-C6-O7-H25 78°; O1-C2-O8-C9 0°", "delta_e_kj_per_mol": 1.9}
{"conformer": "4", "shape": "O1-C2-C3-C4 -12°; C3-C4-C5-C6 100°; C4-C5-C6-O7 59°; C5-C6-O7-H25 71°; O1-C2-O8-C9 2°", "delta_e_kj_per_mol": 2.7}
{"conformer": "5", "shape": "O1-C2-C3-C4 10°; C3-C4-C5-C6 -86°; C4-C5-C6-O7 -179°; C5-C6-O7-H25 -68°; O1-C2-O8-C9 0°", "delta_e_kj_per_mol": 3.5}

O=C(/C=C/CCl)OCC(F)F:

{"conformer": "1", "shape": "O1-C2-C3-C4 -1°; C3-C4-C5-Cl6 -2°; O1-C2-O7-C8 -2°; C2-O7-C8-C9 79°; O7-C8-C9-F10 62°", "delta_e_kj_per_mol": 0.0}
{"conformer": "2", "shape": "O1-C2-C3-C4 -2°; C3-C4-C5-Cl6 119°; O1-C2-O7-C8 2°; C2-O7-C8-C9 -80°; O7-C8-C9-F10 -62°", "delta_e_kj_per_mol": 1.1}
{"conformer": "3", "shape": "O1-C2-C3-C4 -2°; C3-C4-C5-Cl6 118°; O1-C2-O7-C8 -1°; C2-O7-C8-C9 79°; O7-C8-C9-F10 178°", "delta_e_kj_per_mol": 1.2}
{"conformer": "4", "shape": "O1-C2-C3-C4 0°; C3-C4-C5-Cl6 1°; O1-C2-O7-C8 0°; C2-O7-C8-C9 -178°; O7-C8-C9-F10 -174°", "delta_e_kj_per_mol": 1.8}
{"conformer": "5", "shape": "O1-C2-C3-C4 -180°; C3-C4-C5-Cl6 -1°; O1-C2-O7-C8 -2°; C2-O7-C8-C9 80°; O7-C8-C9-F10 179°", "delta_e_kj_per_mol": 2.7}

O=C(/C=C/CCl)OCC1CC1:

{"conformer": "1", "shape": "O1-C2-C3-C4 1°; C3-C4-C5-Cl6 2°; O1-C2-O7-C8 2°; C2-O7-C8-C9 95°; O7-C8-C9-C10 -85°", "delta_e_kj_per_mol": 0.0}
{"conformer": "2", "shape": "O1-C2-C3-C4 -1°; C3-C4-C5-Cl6 -1°; O1-C2-O7-C8 0°; C2-O7-C8-C9 -79°; O7-C8-C9-C10 -77°", "delta_e_kj_per_mol": 0.2}
{"conformer": "3", "shape": "O1-C2-C3-C4 -3°; C3-C4-C5-Cl6 118°; O1-C2-O7-C8 -1°; C2-O7-C8-C9 -95°; O7-C8-C9-C10 154°", "delta_e_kj_per_mol": 0.7}
{"conformer": "4", "shape": "O1-C2-C3-C4 -1°; C3-C4-C5-Cl6 -1°; O1-C2-O7-C8 1°; C2-O7-C8-C9 179°; O7-C8-C9-C10 151°", "delta_e_kj_per_mol": 0.9}
{"conformer": "5", "shape": "O1-C2-C3-C4 -3°; C3-C4-C5-Cl6 117°; O1-C2-O7-C8 1°; C2-O7-C8-C9 179°; O7-C8-C9-C10 151°", "delta_e_kj_per_mol": 1.6}